Computed geometry and vibrations (gas phase, Å, at the energy minimum)

COC[C@H](N=O)c1ccccc1, C9H11NO2

Vibrational wavenumbers, cm⁻¹: 34, 66, 73, 90, 94, 178, 232, 242, 295, 319, 354, 410, 460, 518, 589, 626, 635, 711, 769, 846, 858, 861, 931, 989, 1005, 1008, 1019, 1050, 1055, 1090, 1128, 1173, 1175, 1190, 1202, 1211, 1238, 1265, 1294, 1325, 1340, 1368, 1419, 1480, 1489, 1501, 1506, 1521, 1533, 1600, 1632, 1653, 2988, 3000, 3030, 3057, 3080, 3147, 3179, 3185, 3193, 3201, 3210
Zero-point energy: 117.1 kcal/mol
Entropy at 298.15 K (vibrations below 60 cm^-1 counted as 60): 452.1 J/(mol K)
Rotational constants (GHz): 1.746, 0.515, 0.469

23
COC[C@H](N=O)c1ccccc1 C9H11NO2
C 1.828 0.465 3.428
C -0.756 0.203 -3.464
H 0.855 1.276 1.102
C -1.715 0.790 -2.647
C -0.628 -0.128 -0.693
H -2.513 1.377 -3.081
H -0.804 0.331 -4.535
C -1.654 0.620 -1.268
C 0.328 -0.722 -1.519
O 0.623 0.101 2.792
C -0.572 -0.297 0.800
H 1.005 -1.023 -3.529
C 0.262 -0.557 -2.897
C 0.715 0.229 1.396
H 2.088 1.506 3.214
H 1.113 -1.325 -1.085
H 1.564 -0.349 1.011
H 2.651 -0.178 3.104
H -1.433 0.165 1.284
H -2.405 1.071 -0.633
H 1.678 0.345 4.497
N -0.610 -1.773 1.088
O -1.620 -2.126 1.636

O[C@H]1C[C@H](OC(F)(F)F)[C@H]2CC[C@H]21, C8H11F3O2

Vibrational wavenumbers, cm⁻¹: 33, 61, 75, 112, 175, 225, 245, 260, 300, 315, 392, 458, 485, 548, 581, 613, 630, 662, 727, 750, 770, 835, 858, 887, 912, 939, 969, 982, 1000, 1030, 1050, 1079, 1096, 1130, 1145, 1177, 1183, 1198, 1229, 1250, 1264, 1266, 1277, 1280, 1308, 1321, 1326, 1329, 1351, 1378, 1415, 1436, 1485, 1489, 1508, 3030, 3059, 3061, 3079, 3096, 3098, 3116, 3126, 3139, 3144, 3849
Zero-point energy: 119.5 kcal/mol
Entropy at 298.15 K (vibrations below 60 cm^-1 counted as 60): 448.0 J/(mol K)
Rotational constants (GHz): 1.555, 0.484, 0.423

24
O[C@H]1C[C@H](OC(F)(F)F)[C@H]2CC[C@H]21 C8H11F3O2
O 1.240 -0.598 -2.452
H -0.119 -0.722 1.822
F -1.623 -2.872 1.353
H 1.740 2.706 -0.927
H 1.772 0.907 1.502
C -0.385 -0.464 0.798
C 1.560 1.689 -0.586
H -1.082 1.587 0.846
O -1.789 -0.786 0.583
F -3.547 -1.949 1.033
H -0.421 1.772 -1.628
C 0.183 1.120 -0.999
H 2.400 1.069 -0.892
H -0.759 -0.577 -1.930
C -2.297 -1.713 1.394
C 0.455 -1.162 -0.259
C 0.218 -0.324 -1.510
H 1.106 2.539 1.423
H 1.002 -0.191 -3.287
H 0.198 -2.210 -0.385
H 1.510 -1.096 0.013
C 1.162 1.585 0.905
C -0.222 1.018 0.505
F -2.301 -1.330 2.679

O[C@H]1C[C@H](OC(F)(F)F)[C@@H]2CC[C@@H]21, C8H11F3O2

Vibrational wavenumbers, cm⁻¹: 17, 58, 89, 109, 192, 212, 245, 280, 307, 354, 405, 437, 454, 521, 585, 631, 661, 685, 728, 747, 766, 838, 873, 889, 906, 928, 970, 980, 1001, 1035, 1056, 1078, 1097, 1133, 1143, 1186, 1192, 1202, 1228, 1240, 1261, 1266, 1276, 1282, 1298, 1317, 1325, 1348, 1355, 1384, 1412, 1422, 1485, 1490, 1508, 3032, 3057, 3059, 3079, 3094, 3113, 3114, 3124, 3128, 3142, 3837
Zero-point energy: 119.6 kcal/mol
Entropy at 298.15 K (vibrations below 60 cm^-1 counted as 60): 445.1 J/(mol K)
Rotational constants (GHz): 1.469, 0.524, 0.449

24
O[C@H]1C[C@H](OC(F)(F)F)[C@@H]2CC[C@@H]21 C8H11F3O2
F 0.483 -3.595 1.883
O 0.093 -1.955 0.540
C 1.029 -2.553 1.279
H -2.244 1.551 -0.040
H -1.484 -0.667 -0.943
H -0.685 1.042 2.504
C -0.220 0.933 -1.667
H -1.045 1.369 -2.236
H -0.310 -1.209 -2.145
C -0.464 -0.530 -1.308
O 1.008 1.086 -2.374
H -1.480 -0.201 1.538
H 1.366 0.700 1.217
H -1.443 2.770 0.953
H 0.952 0.580 -3.187
F 1.545 -1.749 2.219
C 0.446 0.511 0.673
F 2.064 -2.991 0.550
H 0.584 2.503 -0.422
C 0.510 -0.765 -0.163
C -0.035 1.616 -0.321
H 1.517 -0.920 -0.547
C -0.855 0.689 1.491
C -1.331 1.785 0.507

NCSC(=O)CC1CCC1, C7H13NOS

Vibrational wavenumbers, cm⁻¹: 25, 49, 63, 120, 137, 160, 207, 283, 327, 374, 396, 422, 512, 574, 646, 662, 707, 772, 798, 836, 863, 897, 917, 939, 970, 984, 1035, 1069, 1123, 1135, 1165, 1170, 1202, 1221, 1258, 1264, 1270, 1277, 1292, 1313, 1325, 1384, 1394, 1467, 1478, 1484, 1492, 1518, 1663, 1726, 3045, 3052, 3057, 3065, 3071, 3088, 3106, 3117, 3122, 3136, 3153, 3519, 3609
Zero-point energy: 123.7 kcal/mol
Entropy at 298.15 K (vibrations below 60 cm^-1 counted as 60): 441.4 J/(mol K)
Rotational constants (GHz): 2.348, 0.569, 0.530

23
NCSC(=O)CC1CCC1 C7H13NOS
C 0.313 -0.085 1.242
H 1.240 1.001 2.890
H -0.373 -0.542 -3.098
H -3.277 -0.232 -3.128
H -2.066 1.059 -3.181
C -2.275 0.056 -2.821
C -0.475 1.125 0.761
H 2.189 0.597 0.363
H 3.163 -0.509 2.387
H 0.423 -0.463 3.475
H -1.385 1.242 1.352
O -0.072 1.286 -1.595
N -1.302 -0.853 -3.347
C 0.965 -0.024 2.641
H 0.133 2.025 0.859
H -0.300 -0.984 1.155
C -0.819 0.966 -0.698
H 2.047 -1.871 2.185
S -2.383 0.183 -0.989
H 1.803 -1.047 -0.174
C 1.717 -0.343 0.651
H -1.435 -1.788 -2.987
C 2.169 -0.797 2.056

C=C[C@H](O)CC(=O)CBr, C6H9BrO2

Vibrational wavenumbers, cm⁻¹: 33, 47, 81, 115, 148, 187, 296, 327, 341, 440, 506, 535, 550, 612, 664, 693, 842, 884, 908, 953, 966, 1016, 1022, 1055, 1091, 1168, 1208, 1225, 1246, 1269, 1318, 1352, 1391, 1424, 1440, 1470, 1472, 1699, 1760, 2990, 3033, 3088, 3105, 3154, 3168, 3192, 3260, 3796
Zero-point energy: 89.4 kcal/mol
Entropy at 298.15 K (vibrations below 60 cm^-1 counted as 60): 428.8 J/(mol K)
Rotational constants (GHz): 2.503, 0.449, 0.398

18
C=C[C@H](O)CC(=O)CBr C6H9BrO2
C 0.529 1.590 -0.317
H 0.492 -0.932 -1.370
O 1.521 -1.121 0.405
H -1.598 -1.999 -0.458
C -0.100 2.962 -0.232
C -0.635 -2.045 0.038
C 0.307 -0.929 -0.289
H -1.309 0.522 -0.382
C -0.324 0.412 0.076
Br -1.351 3.162 -1.706
O 1.684 1.478 -0.672
H -0.471 0.455 1.160
H -1.083 -3.813 1.076
H -0.678 3.093 0.678
H 2.113 -0.429 0.093
H 0.603 -3.094 1.368
H 0.655 3.730 -0.345
C -0.356 -3.040 0.876

C/C(=C/c1ccc([N+](=O)[O-])cc1)CCl, C10H10ClNO2

Vibrational wavenumbers, cm⁻¹: 33, 53, 63, 65, 120, 172, 184, 190, 252, 285, 320, 372, 412, 426, 479, 502, 532, 546, 638, 681, 710, 736, 763, 824, 852, 860, 866, 883, 901, 940, 990, 1008, 1034, 1048, 1067, 1123, 1134, 1164, 1203, 1222, 1270, 1290, 1327, 1343, 1386, 1387, 1421, 1438, 1484, 1496, 1506, 1534, 1583, 1647, 1649, 1707, 3032, 3094, 3096, 3134, 3147, 3167, 3190, 3197, 3235, 3236
Zero-point energy: 115.3 kcal/mol
Entropy at 298.15 K (vibrations below 60 cm^-1 counted as 60): 483.4 J/(mol K)
Rotational constants (GHz): 1.387, 0.272, 0.233

24
C/C(=C/c1ccc([N+](=O)[O-])cc1)CCl C10H10ClNO2
C 3.076 -0.414 -2.111
H 0.826 -1.359 2.088
O -4.196 1.202 2.260
H -0.586 1.464 -0.810
H -2.706 1.693 0.463
C 0.253 0.002 0.528
C 0.052 -0.697 1.725
H 2.405 -0.246 0.440
C 1.525 -0.173 -0.191
Cl 0.445 1.247 -3.378
H -0.383 -0.487 -2.019
C -1.929 1.022 0.792
H 0.750 -1.068 -3.256
C -2.101 0.294 1.958
O -3.469 -0.196 3.746
H 3.170 -1.357 -2.652
C -1.125 -0.563 2.444
C 1.708 -0.280 -1.516
N -3.350 0.445 2.712
C 0.577 -0.314 -2.492
H -1.296 -1.104 3.361
H 3.253 0.389 -2.828
C -0.746 0.875 0.083
H 3.847 -0.372 -1.347